Cactus cut from silicon carbide, C16H40Si18, heated, 1.5 ps at each temperature, calculated

temperature (K),bonds left from before heating,pieces,outcome
300,100%,1,holds its shape
700,100%,1,holds its shape
1100,100%,1,holds its shape
1600,100%,1,holds its shape
2200,100%,1,holds its shape

* * *

House cut from gallium nitride, Ga11N11, heated, 1.5 ps at each temperature

| temperature (K) | bonds left from before heating | pieces | outcome |
| --- | --- | --- | --- |
| 300 | 94% | 1 | bends but holds |
| 700 | 94% | 1 | bends but holds |
| 1100 | 94% | 1 | bends but holds |
| 1600 | 77% | 2 | loses a piece |
| 2200 | 74% | 2 | loses a piece |

Pieces at the end of 1600 K: Ga11N9 and N2

* * *

Table cut from silver, Ag42

Root-mean-square spreads of the atoms along three axes (Å): as cut 4.8 × 4.3 × 2.9, relaxed 3.1 × 2.4 × 1.9

Energy released: 31.4 eV, error not measured